## Calculated conformers (gas phase, atoms numbered as in the SMILES, hydrogens last, ±0.004 eV)

### C[S@](=O)C(O)(O)CC(F)(F)F

conformer	shape	energy above the lowest (eV)
1	C1-S2-C4-O5 68°; S2-C4-O5-H15 33°; S2-C4-O6-H16 -60°; S2-C4-C7-C8 -58°; C4-C7-C8-F9 56°; hydrogen bond O5-H···O3 1.89 Å	0.000
2	C1-S2-C4-O5 13°; S2-C4-O5-H15 92°; S2-C4-O6-H16 -21°; S2-C4-C7-C8 71°; C4-C7-C8-F9 67°; hydrogen bond O6-H···O3 1.75 Å	0.044
3	C1-S2-C4-O5 -48°; S2-C4-O5-H15 -173°; S2-C4-O6-H16 34°; S2-C4-C7-C8 -170°; C4-C7-C8-F9 -48°; hydrogen bond O6-H···O3 1.99 Å	0.053
4	C1-S2-C4-O5 67°; S2-C4-O5-H15 34°; S2-C4-O6-H16 -65°; S2-C4-C7-C8 -167°; C4-C7-C8-F9 -168°; hydrogen bond O5-H···O3 1.95 Å	0.081
5	C1-S2-C4-O5 -38°; S2-C4-O5-H15 90°; S2-C4-O6-H16 23°; S2-C4-C7-C8 -54°; C4-C7-C8-F9 68°; hydrogen bond O6-H···O3 1.83 Å	0.108

### Cc1cnc(C[C@H](O)[C@]2([Si](C)(C)C)CNCC[C@H]3NNC[C@H]32)cn1

conformer	shape	energy above the lowest (eV)
1	N4-C5-C6-C7 50°; C5-C6-C7-O8 -70°; C6-C7-O8-H32 45°; C6-C7-C9-Si10 -57°; C7-C9-Si10-C11 -156°; hydrogen bond O8-H···N4 1.94 Å	0.000
2	N4-C5-C6-C7 49°; C5-C6-C7-O8 -73°; C6-C7-O8-H32 51°; C6-C7-C9-Si10 -61°; C7-C9-Si10-C11 78°; hydrogen bond O8-H···N4 2.00 Å	0.004
3	N4-C5-C6-C7 52°; C5-C6-C7-O8 -68°; C6-C7-O8-H32 44°; C6-C7-C9-Si10 79°; C7-C9-Si10-C11 82°; hydrogen bond O8-H···N4 1.96 Å	0.015
4	N4-C5-C6-C7 46°; C5-C6-C7-O8 -72°; C6-C7-O8-H32 51°; C6-C7-C9-Si10 78°; C7-C9-Si10-C11 72°; hydrogen bond O8-H···N4 1.98 Å	0.026
5	N4-C5-C6-C7 -49°; C5-C6-C7-O8 59°; C6-C7-O8-H32 -35°; C6-C7-C9-Si10 -58°; C7-C9-Si10-C11 77°; hydrogen bond O8-H···N4 1.93 Å	0.039

### Cc1cnc(C[C@H](O)[C@]2([Si](C)(C)C)CNCC[C@@H]3NNC[C@@H]32)cn1

conformer	shape	energy above the lowest (eV)
1	N4-C5-C6-C7 -69°; C5-C6-C7-O8 -58°; C6-C7-O8-H32 170°; C6-C7-C9-Si10 64°; C7-C9-Si10-C11 156°	0.000
2	N4-C5-C6-C7 40°; C5-C6-C7-O8 -71°; C6-C7-O8-H32 53°; C6-C7-C9-Si10 -62°; C7-C9-Si10-C11 -155°; hydrogen bond O8-H···N4 1.96 Å; hydrogen bond N19-H···O8 2.09 Å	0.051
3	N4-C5-C6-C7 -78°; C5-C6-C7-O8 -68°; C6-C7-O8-H32 166°; C6-C7-C9-Si10 58°; C7-C9-Si10-C11 36°	0.055
4	N4-C5-C6-C7 -70°; C5-C6-C7-O8 -68°; C6-C7-O8-H32 166°; C6-C7-C9-Si10 58°; C7-C9-Si10-C11 -85°	0.056
5	N4-C5-C6-C7 -88°; C5-C6-C7-O8 -65°; C6-C7-O8-H32 -79°; C6-C7-C9-Si10 -54°; C7-C9-Si10-C11 -157°	0.142

### CC[C@H]1N[C@H]1Oc1ccccc1

conformer	shape	energy above the lowest (eV)
1	C1-C2-C3-N4 -158°; N4-C5-O6-C7 -81°; C5-O6-C7-C8 10°	0.000
2	C1-C2-C3-N4 77°; N4-C5-O6-C7 -82°; C5-O6-C7-C8 -169°	0.014
3	C1-C2-C3-N4 -165°; N4-C5-O6-C7 163°; C5-O6-C7-C8 177°	0.018
4	C1-C2-C3-N4 -172°; N4-C5-O6-C7 161°; C5-O6-C7-C8 -1°	0.035
5	C1-C2-C3-N4 74°; N4-C5-O6-C7 158°; C5-O6-C7-C8 173°	0.039

### O=C(O)C/C=C/[C@H]1CO1

conformer	shape	energy above the lowest (eV)
1	O1-C2-O3-H10 0°; O1-C2-C4-C5 -1°; C2-C4-C5-C6 -121°; C5-C6-C7-C8 -65°	0.000
2	O1-C2-O3-H10 -1°; O1-C2-C4-C5 115°; C2-C4-C5-C6 -115°; C5-C6-C7-C8 -70°	0.013
3	O1-C2-O3-H10 0°; O1-C2-C4-C5 8°; C2-C4-C5-C6 128°; C5-C6-C7-C8 -71°	0.017
4	O1-C2-O3-H10 0°; O1-C2-C4-C5 17°; C2-C4-C5-C6 130°; C5-C6-C7-C8 40°	0.059
5	O1-C2-O3-H10 0°; O1-C2-C4-C5 -8°; C2-C4-C5-C6 -125°; C5-C6-C7-C8 84°	0.108

### O=C(O)C/C=C\[C@H]1CO1

conformer	shape	energy above the lowest (eV)
1	O1-C2-O3-H10 180°; O1-C2-C4-C5 102°; C2-C4-C5-C6 101°; C5-C6-C7-C8 -104°; hydrogen bond O3-H···O9 1.80 Å	0.000
2	O1-C2-O3-H10 0°; O1-C2-C4-C5 0°; C2-C4-C5-C6 131°; C5-C6-C7-C8 -87°	0.038
3	O1-C2-O3-H10 2°; O1-C2-C4-C5 -108°; C2-C4-C5-C6 92°; C5-C6-C7-C8 144°	0.041
4	O1-C2-O3-H10 179°; O1-C2-C4-C5 -98°; C2-C4-C5-C6 -95°; C5-C6-C7-C8 -50°; hydrogen bond O3-H···O9 1.84 Å	0.065
5	O1-C2-O3-H10 -1°; O1-C2-C4-C5 107°; C2-C4-C5-C6 -112°; C5-C6-C7-C8 60°	0.070